## Conformers (computed, isolated molecules, atoms numbered as in the SMILES, hydrogens last, machine-learned potential, ±0.1 kcal/mol)

### CC(=O)N[C@H]1N[C@@H]1[C@@H]1CO1

conformer: shape | energy above the lowest (kcal/mol)
- 1: C1-C2-N4-C5 176°; C2-N4-C5-N6 -147°; N6-C7-C8-C9 47°; hydrogen bond N6-H···O10 2.29 Å | 0.00
- 2: C1-C2-N4-C5 -180°; C2-N4-C5-N6 -153°; N6-C7-C8-C9 47°; hydrogen bond N6-H···O10 2.29 Å | 0.01
- 3: C1-C2-N4-C5 0°; C2-N4-C5-N6 74°; N6-C7-C8-C9 43° | 2.12
- 4: C1-C2-N4-C5 -6°; C2-N4-C5-N6 -154°; N6-C7-C8-C9 44° | 2.16
- 5: C1-C2-N4-C5 -172°; C2-N4-C5-N6 -127°; N6-C7-C8-C9 29° | 3.20

### CC(=O)N[C@H]1N[C@H]1CC(=O)O

- 1: C1-C2-N4-C5 170°; C2-N4-C5-N6 -144°; N6-C7-C8-C9 29°; C7-C8-C9-O10 140°; C8-C9-O11-H21 17°; hydrogen bond O11-H···N6 1.80 Å | 0.00
- 2: C1-C2-N4-C5 179°; C2-N4-C5-N6 -147°; N6-C7-C8-C9 -86°; C7-C8-C9-O10 -13°; C8-C9-O11-H21 178° | 0.40
- 3: C1-C2-N4-C5 176°; C2-N4-C5-N6 -143°; N6-C7-C8-C9 166°; C7-C8-C9-O10 39°; C8-C9-O11-H21 179° | 1.01
- 4: C1-C2-N4-C5 180°; C2-N4-C5-N6 -140°; N6-C7-C8-C9 169°; C7-C8-C9-O10 33°; C8-C9-O11-H21 -180° | 1.11
- 5: C1-C2-N4-C5 179°; C2-N4-C5-N6 -148°; N6-C7-C8-C9 -75°; C7-C8-C9-O10 143°; C8-C9-O11-H21 -179° | 1.39

### CC(=O)N[C@H]1N[C@H]1N

- 1: C1-C2-N4-C5 -180°; C2-N4-C5-N6 -138°; N6-C7-N8-H16 141° | 0.00
- 2: C1-C2-N4-C5 5°; C2-N4-C5-N6 -152°; N6-C7-N8-H16 38° | 0.60
- 3: C1-C2-N4-C5 178°; C2-N4-C5-N6 118°; N6-C7-N8-H16 -79° | 0.83
- 4: C1-C2-N4-C5 2°; C2-N4-C5-N6 72°; N6-C7-N8-H16 -100° | 0.95
- 5: C1-C2-N4-C5 -176°; C2-N4-C5-N6 -133°; N6-C7-N8-H16 139°; hydrogen bond N8-H···O3 2.20 Å | 1.35

### CC(=O)N[C@H]1N[C@@H]1N

- 1: C1-C2-N4-C5 177°; C2-N4-C5-N6 -154°; N6-C7-N8-H16 -144° | 0.00
- 2: C1-C2-N4-C5 -178°; C2-N4-C5-N6 175°; N6-C7-N8-H16 71° | 2.10
- 3: C1-C2-N4-C5 174°; C2-N4-C5-N6 -36°; N6-C7-N8-H16 -32°; hydrogen bond N6-H···O3 2.27 Å | 2.27
- 4: C1-C2-N4-C5 -4°; C2-N4-C5-N6 -156°; N6-C7-N8-H16 -154° | 2.57
- 5: C1-C2-N4-C5 7°; C2-N4-C5-N6 72°; N6-C7-N8-H16 -150° | 2.77

### CC(=O)N[C@H]1N[C@H]1O

- 1: C1-C2-N4-C5 178°; C2-N4-C5-N6 -120°; N6-C7-O8-H16 123°; hydrogen bond O8-H···O3 1.93 Å | 0.00
- 2: C1-C2-N4-C5 -178°; C2-N4-C5-N6 101°; N6-C7-O8-H16 -30° | 0.19
- 3: C1-C2-N4-C5 -173°; C2-N4-C5-N6 -122°; N6-C7-O8-H16 125°; hydrogen bond O8-H···O3 1.84 Å | 0.92
- 4: C1-C2-N4-C5 10°; C2-N4-C5-N6 -151°; N6-C7-O8-H16 34° | 1.77
- 5: C1-C2-N4-C5 169°; C2-N4-C5-N6 -56°; N6-C7-O8-H16 55°; hydrogen bond O8-H···O3 1.70 Å | 1.85

### CC(=O)N[C@H]1N[C@@H]1O

- 1: C1-C2-N4-C5 -180°; C2-N4-C5-N6 -152°; N6-C7-O8-H16 -147° | 0.00
- 2: C1-C2-N4-C5 179°; C2-N4-C5-N6 -38°; N6-C7-O8-H16 1°; hydrogen bond N6-H···O3 2.28 Å | 0.73
- 3: C1-C2-N4-C5 -179°; C2-N4-C5-N6 178°; N6-C7-O8-H16 89° | 0.83
- 4: C1-C2-N4-C5 -6°; C2-N4-C5-N6 86°; N6-C7-O8-H16 -5° | 1.37
- 5: C1-C2-N4-C5 -3°; C2-N4-C5-N6 -159°; N6-C7-O8-H16 89° | 2.14